Computed conformers of O=[N+]([O-])c1ccc([C@@H]2N[C@H]2S)cc1 (gas phase, atoms numbered as in the SMILES, hydrogens last, ±0.1 kcal/mol)

conformer: shape, relative energy (kcal/mol)
1: O1-N2-C4-C5 178°; C6-C7-C8-N9 -169°; N9-C10-S11-H19 -81°, 0.00
2: O1-N2-C4-C5 -179°; C6-C7-C8-N9 -166°; N9-C10-S11-H19 142°, 1.40
3: O1-N2-C4-C5 -1°; C6-C7-C8-N9 125°; N9-C10-S11-H19 159°, 4.73
4: O1-N2-C4-C5 180°; C6-C7-C8-N9 124°; N9-C10-S11-H19 28°, 4.82